Conformers of O=C(N[C@@H]1CC[C@@H]2CCNC[C@@H]2C1)[C@H]1CC[C@H](NCO)C1 (calculated, gas phase, atoms numbered as in the SMILES, hydrogens last, ±0.1 kcal/mol)

conformer: shape | relative energy (kcal/mol)
1: O1-C2-N3-C4 1°; C2-N3-C4-C5 -158°; O1-C2-C14-C15 -63°; C16-C17-N18-C19 74°; C17-N18-C19-O20 63°; N3 on C4 equatorial; C8 on C7 axial; C11 on C12 equatorial; C6 on C7 equatorial; C13 on C12 axial | 0.00
2: O1-C2-N3-C4 -1°; C2-N3-C4-C5 -83°; O1-C2-C14-C15 -92°; C16-C17-N18-C19 63°; C17-N18-C19-O20 53°; N3 on C4 equatorial; C8 on C7 axial; C11 on C12 equatorial; C6 on C7 equatorial; C13 on C12 axial | 1.23
3: O1-C2-N3-C4 5°; C2-N3-C4-C5 -162°; O1-C2-C14-C15 -85°; C16-C17-N18-C19 179°; C17-N18-C19-O20 -168°; N3 on C4 equatorial; C8 on C7 axial; C11 on C12 equatorial; C6 on C7 equatorial; C13 on C12 axial | 1.51
4: O1-C2-N3-C4 -1°; C2-N3-C4-C5 -83°; O1-C2-C14-C15 -79°; C16-C17-N18-C19 74°; C17-N18-C19-O20 -176°; N3 on C4 equatorial; C8 on C7 axial; C11 on C12 equatorial; C6 on C7 equatorial; C13 on C12 axial | 2.01
5: O1-C2-N3-C4 -1°; C2-N3-C4-C5 -77°; O1-C2-C14-C15 -81°; C16-C17-N18-C19 155°; C17-N18-C19-O20 62° | 6.72